Reaction thermochemistry (computed, gas phase, 298.15 K, ±3 kJ/mol)

reaction: reaction enthalpy (kJ/mol); Gibbs energy of reaction (kJ/mol); log10 K
CSc1cnccc1N(C)C + chlorine, ClCl = CSc1cnc(Cl)cc1N(C)C + hydrogen chloride, Cl: -130; -128; 22.5